Bond lengths and angles of COC/C=C/CC(C)=O, calculated (isolated molecules, atoms numbered as in the SMILES, hydrogens last)

bond	length (Å)
C1-O2	1.412
O2-C3	1.416
C3-C4	1.497
C4=C5	1.332
C5-C6	1.492
C6-C7	1.519
C7-C8	1.507
C7=O9	1.210
C1-H10	1.095
C1-H11	1.092
C1-H12	1.086
C3-H13	1.089
C3-H14	1.097
C4-H15	1.086
C5-H16	1.084
C6-H17	1.092
C6-H18	1.096
C8-H19	1.091
C8-H20	1.089
C8-H21	1.085

angle	value (degrees)
C1-O2-C3	112.2
O2-C3-C4	112.3
C3-C4-C5	123.6
C4-C5-C6	124.0
C5-C6-C7	113.2
C6-C7-C8	115.9
C6-C7-O9	122.0
C8-C7-O9	122.1